Conformers, computed (isolated molecules, atoms numbered as in the SMILES, hydrogens last, machine-learned potential, ±0.1 kcal/mol):

CC(C)(C)c1ccc2c(CN)c[nH]c2c1:

conformer,shape,energy above the lowest (kcal/mol)
1,C1-C2-C5-C6 60°; C8-C9-C10-N11 69°; C9-C10-N11-H29 -60°,0.00
2,C1-C2-C5-C6 -179°; C8-C9-C10-N11 56°; C9-C10-N11-H29 176°,0.19
3,C1-C2-C5-C6 -1°; C8-C9-C10-N11 -163°; C9-C10-N11-H29 -177°,0.82
4,C1-C2-C5-C6 -148°; C8-C9-C10-N11 -70°; C9-C10-N11-H29 -57°,1.00

CC[C@@H]1C[C@@H](C(F)F)Cc2cc([Si](C)(C)C)ccc21:

conformer,shape,energy above the lowest (kcal/mol)
1,C1-C2-C3-C4 -58°; C4-C5-C6-F7 180°; C11-C12-Si13-C14 173°,0.00
2,C1-C2-C3-C4 -60°; C4-C5-C6-F7 62°; C11-C12-Si13-C14 7°,0.33
3,C1-C2-C3-C4 -167°; C4-C5-C6-F7 180°; C11-C12-Si13-C14 122°,0.52
4,C1-C2-C3-C4 -168°; C4-C5-C6-F7 -180°; C11-C12-Si13-C14 72°,0.61
5,C1-C2-C3-C4 -168°; C4-C5-C6-F7 62°; C11-C12-Si13-C14 109°,0.85

COC[C@@H](O)[C@H](O)CCC#N:

conformer,shape,energy above the lowest (kcal/mol)
1,C1-O2-C3-C4 178°; O2-C3-C4-O5 -71°; C3-C4-O5-H18 84°; C3-C4-C6-O7 -75°; C4-C6-O7-H20 59°; hydrogen bond O5-H···O7 2.21 Å; hydrogen bond O7-H···O2 1.95 Å,0.00
2,C1-O2-C3-C4 -174°; O2-C3-C4-O5 54°; C3-C4-O5-H18 -41°; C3-C4-C6-O7 -66°; C4-C6-O7-H20 -44°; hydrogen bond O5-H···O2 2.17 Å; hydrogen bond O7-H···O5 2.17 Å,1.28
3,C1-O2-C3-C4 -177°; O2-C3-C4-O5 55°; C3-C4-O5-H18 -48°; C3-C4-C6-O7 -176°; C4-C6-O7-H20 45°; hydrogen bond O5-H···O2 2.21 Å; hydrogen bond O7-H···O5 2.17 Å,1.55
4,C1-O2-C3-C4 83°; O2-C3-C4-O5 51°; C3-C4-O5-H18 -38°; C3-C4-C6-O7 -175°; C4-C6-O7-H20 45°; hydrogen bond O5-H···O2 2.17 Å; hydrogen bond O7-H···O5 2.17 Å,1.79
5,C1-O2-C3-C4 176°; O2-C3-C4-O5 -72°; C3-C4-O5-H18 83°; C3-C4-C6-O7 -78°; C4-C6-O7-H20 60°; hydrogen bond O5-H···O7 2.19 Å; hydrogen bond O7-H···O2 1.98 Å,1.83

C=C(NC(=O)CSc1nnoc1OCNC(C)=O)OC:

conformer,shape,energy above the lowest (kcal/mol)
1,C1-C2-N3-C4 114°; C2-N3-C4-O5 7°; N3-C4-C6-S7 106°; C4-C6-S7-C8 -57°; C6-S7-C8-N9 -55°; hydrogen bond N15-H···O5 1.98 Å,0.00
2,C1-C2-N3-C4 58°; C2-N3-C4-O5 173°; N3-C4-C6-S7 168°; C4-C6-S7-C8 86°; C6-S7-C8-N9 49°; hydrogen bond N15-H···O5 1.92 Å,2.43
3,C1-C2-N3-C4 132°; C2-N3-C4-O5 19°; N3-C4-C6-S7 103°; C4-C6-S7-C8 -50°; C6-S7-C8-N9 -80°,4.62
4,C1-C2-N3-C4 -1°; C2-N3-C4-O5 1°; N3-C4-C6-S7 179°; C4-C6-S7-C8 -176°; C6-S7-C8-N9 -64°,5.68

O=C(/C=C/CS)CCc1ccccc1:

conformer,shape,energy above the lowest (kcal/mol)
1,O1-C2-C3-C4 -179°; C3-C4-C5-S6 -120°; C4-C5-S6-H19 48°; O1-C2-C7-C8 71°; C2-C7-C8-C9 64°,0.00
2,O1-C2-C3-C4 -7°; C3-C4-C5-S6 110°; C4-C5-S6-H19 -57°; O1-C2-C7-C8 82°; C2-C7-C8-C9 59°,0.77
3,O1-C2-C3-C4 -179°; C3-C4-C5-S6 -117°; C4-C5-S6-H19 59°; O1-C2-C7-C8 1°; C2-C7-C8-C9 -180°,1.21
4,O1-C2-C3-C4 179°; C3-C4-C5-S6 117°; C4-C5-S6-H19 -58°; O1-C2-C7-C8 18°; C2-C7-C8-C9 74°,1.23
5,O1-C2-C3-C4 -176°; C3-C4-C5-S6 120°; C4-C5-S6-H19 -60°; O1-C2-C7-C8 22°; C2-C7-C8-C9 74°,1.30

O=C(CS)SCCF:

conformer,shape,energy above the lowest (kcal/mol)
1,O1-C2-C3-S4 -75°; C2-C3-S4-H11 60°; O1-C2-S5-C6 3°; C2-S5-C6-C7 81°; S5-C6-C7-F8 178°,0.00
2,O1-C2-C3-S4 71°; C2-C3-S4-H11 -57°; O1-C2-S5-C6 -2°; C2-S5-C6-C7 82°; S5-C6-C7-F8 66°,0.12
3,O1-C2-C3-S4 70°; C2-C3-S4-H11 -58°; O1-C2-S5-C6 -2°; C2-S5-C6-C7 -82°; S5-C6-C7-F8 -66°,0.13
4,O1-C2-C3-S4 92°; C2-C3-S4-H11 70°; O1-C2-S5-C6 -4°; C2-S5-C6-C7 -79°; S5-C6-C7-F8 -179°,0.57
5,O1-C2-C3-S4 -91°; C2-C3-S4-H11 -67°; O1-C2-S5-C6 3°; C2-S5-C6-C7 -82°; S5-C6-C7-F8 -66°,0.69